Relaxed molecules: calculated positions (Å); atoms in no particular order

atom x y z
C1 -3.397 0.387 0.897
H2 -2.167 -2.520 -1.323
H3 -4.489 -1.703 -1.537
C4 -0.211 -1.590 0.326
N5 2.101 0.975 -1.857
H6 -5.280 0.160 -0.114
C7 -2.512 -1.703 -0.702
C8 -2.093 -0.073 1.017
H9 3.046 0.878 -2.218
H10 3.089 1.156 1.947
H11 1.667 1.751 -2.335
H12 -1.414 0.376 1.730
N13 3.882 1.271 1.332
H14 0.850 -0.609 -1.285
C15 -1.640 -1.122 0.214
H16 1.869 2.242 -0.168
O17 1.232 0.463 1.626
C18 3.677 1.144 0.008
O19 4.562 1.011 -0.818
N20 0.723 -0.662 -0.283
C21 2.205 1.237 -0.435
C22 -4.264 -0.197 -0.024
H23 0.075 -1.685 1.372
H24 4.815 1.118 1.671
H25 -0.094 -2.560 -0.155
C26 -3.820 -1.244 -0.823
C27 1.333 0.302 0.411
H28 -3.742 1.197 1.524

Bonds of each atom but hydrogen, with their lengths:
C1: C8 1.388, C22 1.393, H28 1.081
C4: C15 1.508, N20 1.451, H23 1.089, H25 1.089
N5: H9 1.016, H11 1.009, C21 1.450
C7: H2 1.083, C15 1.392, C26 1.391
C8: C1 1.388, H12 1.082, C15 1.397
N13: H10 1.010, C18 1.346, H24 1.004
C15: C4 1.508, C7 1.392, C8 1.397
O17: C27 1.230
C18: N13 1.346, O19 1.218, C21 1.540
O19: C18 1.218
N20: C4 1.451, H14 1.011, C27 1.335
C21: N5 1.450, H16 1.093, C18 1.540, C27 1.533
C22: C1 1.393, H6 1.081, C26 1.390
C26: H3 1.081, C7 1.391, C22 1.390
C27: O17 1.230, N20 1.335, C21 1.533

Double bonds: O17=C27, C18=O19
Aromatic bonds: C1:C8, C1:C22, C7:C15, C7:C26, C8:C15, C22:C26

SMILES: NC(=O)[C@@H](N)C(=O)NCc1ccccc1

Atoms in the order of the SMILES: N13, C18, O19, C21, N5, C27, O17, N20, C4, C15, C7, C26, C22, C1, C8

atom x y z
C1 -0.115 -0.514 0.525
H2 -1.932 -1.043 1.575
H3 0.093 -1.533 0.200
H4 0.186 1.496 -0.248
O5 2.589 -0.435 -0.374
H6 -0.190 0.325 -1.481
H7 -2.194 -0.520 -0.086
H8 -1.818 0.665 1.163
C9 1.815 0.320 -0.856
C10 0.354 0.458 -0.544
Cl11 2.345 1.480 -2.117
C12 -1.600 -0.344 0.811
H13 0.466 -0.356 1.433

Bonds of each atom but hydrogen, with their lengths:
C1: H3 1.090, C10 1.519, C12 1.522, H13 1.089
O5: C9 1.184
C9: O5 1.184, C10 1.500, Cl11 1.793
C10: C1 1.519, H4 1.092, H6 1.092, C9 1.500
Cl11: C9 1.793
C12: C1 1.522, H2 1.087, H7 1.090, H8 1.091

Double bond: O5=C9

SMILES: CCCC(=O)Cl

Atoms in the order of the SMILES: C12, C1, C10, C9, O5, Cl11